## Acidities of COC1C(N)(C#CS)C1(CO)Sc1cc(C(=O)OCCO)no1 (computed, isolated molecules, 298.15 K, machine-learned potential, ±0.8 kcal/mol)

| ion formed | atom | deprotonation enthalpy (kcal/mol) |
| --- | --- | --- |
| COC1C(N)(C#C[S-])C1(CO)Sc1cc(C(=O)OCCO)no1 | S | 315.9 |
| COC1C([NH-])(C#CS)C1(CO)Sc1cc(C(=O)OCCO)no1 | N | 354.2 |